Computed proton affinity by substituent (gas phase, 298.15 K, machine-learned potential, ±2 kJ/mol)

substituent: molecule; product; proton affinity (kJ/mol)
chloro: O=C(CCl)c1cccc([N+](=O)[O-])c1; O=[N+]([O-])c1cccc(C(=[OH+])CCl)c1; 787
cyano: N#CCC(=O)c1cccc([N+](=O)[O-])c1; N#CCC(=[OH+])c1cccc([N+](=O)[O-])c1; 788
trifluoromethyl: O=C(CC(F)(F)F)c1cccc([N+](=O)[O-])c1; O=[N+]([O-])c1cccc(C(=[OH+])CC(F)(F)F)c1; 795
bromo: O=C(CBr)c1cccc([N+](=O)[O-])c1; O=[N+]([O-])c1cccc(C(=[OH+])CBr)c1; 816
H: CC(=O)c1cccc([N+](=O)[O-])c1; CC(=[OH+])c1cccc([N+](=O)[O-])c1; 817
methylsulfonyl: CS(=O)(=O)CC(=O)c1cccc([N+](=O)[O-])c1; CS(=O)(=O)CC(=[OH+])c1cccc([N+](=O)[O-])c1; 826
methyl: CCC(=O)c1cccc([N+](=O)[O-])c1; CCC(=[OH+])c1cccc([N+](=O)[O-])c1; 828
ethynyl: C#CCC(=O)c1cccc([N+](=O)[O-])c1; C#CCC(=[OH+])c1cccc([N+](=O)[O-])c1; 834
isopropyl: CC(C)CC(=O)c1cccc([N+](=O)[O-])c1; CC(C)CC(=[OH+])c1cccc([N+](=O)[O-])c1; 835
vinyl: C=CCC(=O)c1cccc([N+](=O)[O-])c1; C=CCC(=[OH+])c1cccc([N+](=O)[O-])c1; 843
tert-butyl: CC(C)(C)CC(=O)c1cccc([N+](=O)[O-])c1; CC(C)(C)CC(=[OH+])c1cccc([N+](=O)[O-])c1; 844
formyl: O=CCC(=O)c1cccc([N+](=O)[O-])c1; O=CCC(=[OH+])c1cccc([N+](=O)[O-])c1; 847
methylthio: CSCC(=O)c1cccc([N+](=O)[O-])c1; CSCC(=[OH+])c1cccc([N+](=O)[O-])c1; 848
cyclopropyl: O=C(CC1CC1)c1cccc([N+](=O)[O-])c1; O=[N+]([O-])c1cccc(C(=[OH+])CC2CC2)c1; 852
phenyl: O=C(Cc1ccccc1)c1cccc([N+](=O)[O-])c1; O=[N+]([O-])c1cccc(C(=[OH+])Cc2ccccc2)c1; 853
carboxy: O=C(O)CC(=O)c1cccc([N+](=O)[O-])c1; O=C(O)CC(=[OH+])c1cccc([N+](=O)[O-])c1; 856
methoxy: COCC(=O)c1cccc([N+](=O)[O-])c1; COCC(=[OH+])c1cccc([N+](=O)[O-])c1; 856
hydroxymethyl: O=C(CCO)c1cccc([N+](=O)[O-])c1; O=[N+]([O-])c1cccc(C(=[OH+])CCO)c1; 860
acetyl: CC(=O)CC(=O)c1cccc([N+](=O)[O-])c1; CC(=O)CC(=[OH+])c1cccc([N+](=O)[O-])c1; 867
methoxycarbonyl: COC(=O)CC(=O)c1cccc([N+](=O)[O-])c1; COC(=O)CC(=[OH+])c1cccc([N+](=O)[O-])c1; 872